Calculated effects of one substituent (gas phase, 298.15 K, ±0.6 kcal/mol)

Bond dissociation enthalpy:

| substituent | molecule | product | bond dissociation enthalpy (kcal/mol) |
| --- | --- | --- | --- |
| dimethylamino | CN(C)c1ccc2cccc(C(=O)O)c2c1 | CN(C)c1[c]c2c(C(=O)O)cccc2cc1 + [H] | 110.8 |
| acetyl | CC(=O)c1ccc2cccc(C(=O)O)c2c1 | CC(=O)c1[c]c2c(C(=O)O)cccc2cc1 + [H] | 111.1 |
| methoxy | COc1ccc2cccc(C(=O)O)c2c1 | COc1[c]c2c(C(=O)O)cccc2cc1 + [H] | 112.1 |
| ethynyl | C#Cc1ccc2cccc(C(=O)O)c2c1 | C#Cc1[c]c2c(C(=O)O)cccc2cc1 + [H] | 113.6 |
| trifluoromethyl | O=C(O)c1cccc2ccc(C(F)(F)F)cc12 | O=C(O)c1cccc2ccc(C(F)(F)F)[c]c12 + [H] | 113.7 |

| substituent | molecule | product | bond dissociation enthalpy (kcal/mol) |
| --- | --- | --- | --- |
| cyclopropyl | CC(C)(C)c1cccc(C2CC2)c1 | CC(C)(C)c1c[c]cc(C2CC2)c1 + [H] | 112.2 |
| H | tert-butylbenzene (CC(C)(C)c1ccccc1) | CC(C)(C)c1c[c]ccc1 + [H] | 112.3 |
| phenyl | CC(C)(C)c1cccc(-c2ccccc2)c1 | CC(C)(C)c1c[c]cc(-c2ccccc2)c1 + [H] | 112.3 |
| hydroxy | CC(C)(C)c1cccc(O)c1 | CC(C)(C)c1c[c]cc(O)c1 + [H] | 112.4 |
| formyl | CC(C)(C)c1cccc(C=O)c1 | CC(C)(C)c1c[c]cc(C=O)c1 + [H] | 112.7 |

Deprotonation enthalpy:

| substituent | molecule | product | deprotonation enthalpy (kcal/mol) |
| --- | --- | --- | --- |
| methylsulfonyl | CS(=O)(=O)CC(O)CO | CS(=O)(=O)CC([O-])CO | 352.3 |
| methoxycarbonyl | COC(=O)CC(O)CO | COC(=O)CC([O-])CO | 360.1 |
| isopropyl | CC(C)CC(O)CO | CC(C)CC([O-])CO | 360.9 |
| methyl | CCC(O)CO | CCC([O-])CO | 362.1 |
| methoxy | COCC(O)CO | COCC([O-])CO | 362.7 |